Geometry (calculated, gas phase, Å, at the energy minimum):

O=C(O)/N=C/C=C/c1ccccc1, C10H9NO2

Rotational constants (GHz): 3.526, 0.245, 0.229

22
C10H9NO2
N 2.8318 -0.5096 -2.0702
C -2.2046 1.0609 0.8809
C -0.1535 0.4819 -0.3411
H -3.9874 1.5103 1.9825
O 4.5982 -0.7478 -3.4792
H -0.4088 1.3121 -0.9925
O 3.1743 0.8975 -3.9283
C 1.7672 0.1432 -1.7707
H -0.0227 -1.4233 1.6350
C 0.9617 -0.2151 -0.6311
H 1.4513 0.9884 -2.3854
C -0.8872 -0.7783 1.7027
H -2.3594 1.8521 0.1590
H 4.6434 -1.4179 -2.7882
C -1.0780 0.2418 0.7619
C 3.5015 -0.0220 -3.2336
C -2.9222 -0.1488 2.8316
H -1.6430 -1.7620 3.4445
C -1.8014 -0.9706 2.7261
H 1.2932 -1.0585 -0.0411
C -3.1213 0.8686 1.9067
H -3.6330 -0.3029 3.6305

O=C(O)/N=C/C=C\c1cccs1, C8H7NO2S

Rotational constants (GHz): 2.054, 0.350, 0.308

19
C8H7NO2S
H 0.5206 0.4672 -1.3874
C -1.7821 2.8729 -1.5404
C 0.4350 -1.1954 0.8325
C -1.5287 0.5588 -0.6937
C -1.8050 -0.7463 -0.1179
S -2.7916 1.7317 -0.7712
H -2.1631 3.8459 -1.7992
C -0.3795 1.0509 -1.2706
H -1.2418 -2.5434 0.8197
H -2.8241 -1.1002 -0.2202
H 0.7370 -0.1530 0.7337
H 3.9841 -1.8914 2.6542
C -0.5249 2.3765 -1.7487
N 1.2576 -2.0800 1.2667
O 3.0998 -2.2588 2.5417
C 2.5493 -1.5874 1.5217
O 3.1217 -0.7222 0.9065
C -0.9262 -1.5581 0.5059
H 0.2619 2.9323 -2.2336

O=C(O)/N=C\C=C/c1cccs1, C8H7NO2S

Rotational constants (GHz): 2.716, 0.337, 0.315

19
C8H7NO2S
H -0.2091 -1.1130 1.4192
C 0.0023 -3.7310 -0.5433
C -0.7049 3.0268 1.8393
H -1.1656 3.4411 2.7200
C 0.4960 0.4018 -0.8054
H -0.9114 -4.6887 -1.8443
C -0.0383 -1.6642 0.5007
O 1.0803 -4.1430 -0.8834
H 0.0833 4.7563 0.8159
C 0.1271 1.4803 0.0884
N -0.2413 -2.9254 0.5682
H 0.9008 0.7666 -1.7429
O -1.1522 -4.0716 -1.1429
H 0.7473 -1.5425 -1.5090
C 0.4174 -0.9393 -0.6732
C -0.0515 3.6867 0.8368
H 0.9522 3.1155 -1.0489
S -0.7491 1.3399 1.5694
C 0.4168 2.8036 -0.1645